# Bond lengths and angles, calculated (gas phase, atoms numbered as in the SMILES, hydrogens last)

## CC(C)CC(=S)OCO

bond	length (Å)
C1-C2	1.523
C2-C3	1.522
C2-C4	1.537
C4-C5	1.499
C5=S6	1.641
C5-O7	1.327
O7-C8	1.446
C8-O9	1.375

angle	value (degrees)
C1-C2-C3	111.0
C1-C2-C4	111.5
C3-C2-C4	109.3
C2-C4-C5	111.9
C4-C5-S6	123.1
C4-C5-O7	111.4
S6-C5-O7	125.4
C5-O7-C8	117.6
O7-C8-O9	112.3

## C[Si](C)(C)CC(=O)[C@H](O)C(=O)O

bond	length (Å)
C1-Si2	1.864
Si2-C3	1.859
Si2-C4	1.864
Si2-C5	1.921
C5-C6	1.476
C6=O7	1.217
C6-C8	1.538
C8-O9	1.400
C8-C10	1.529
C10=O11	1.201
C10-O12	1.330

angle	value (degrees)
C1-Si2-C3	111.6
C1-Si2-C4	109.1
C1-Si2-C5	106.5
C3-Si2-C4	111.1
C3-Si2-C5	107.3
C4-Si2-C5	111.2
Si2-C5-C6	112.1
C5-C6-O7	124.4
C5-C6-C8	119.3
O7-C6-C8	116.3
C6-C8-O9	109.4
C6-C8-C10	111.5
O9-C8-C10	110.5
C8-C10-O11	122.9

## C=CC(CCOC)(OC)OC

bond	length (Å)
C1=C2	1.330
C2-C3	1.507
C3-C4	1.531
C4-C5	1.515
C5-O6	1.413
O6-C7	1.407
C3-O8	1.417
O8-C9	1.418
C3-O10	1.400
O10-C11	1.421

angle	value (degrees)
C1-C2-C3	125.4
C2-C3-C4	110.3
C2-C3-O8	110.0
C2-C3-O10	107.2
C4-C3-O8	103.8
C4-C3-O10	114.0
O8-C3-O10	111.5
C3-C4-C5	115.0
C4-C5-O6	109.7
C5-O6-C7	111.3
C3-O8-C9	114.3
C3-O10-C11	115.2

## C=C(/C=C/Br)C(F)(F)F

bond	length (Å)
C1=C2	1.338
C2-C3	1.460
C3=C4	1.334
C4-Br5	1.876
C2-C6	1.505
C6-F7	1.340
C6-F8	1.340
C6-F9	1.332

angle	value (degrees)
C1-C2-C3	121.7
C1-C2-C6	119.5
C3-C2-C6	118.8
C2-C3-C4	125.6
C3-C4-Br5	121.5
C2-C6-F7	111.5
C2-C6-F8	111.4
C2-C6-F9	112.5
F7-C6-F8	106.8
F7-C6-F9	107.1
F8-C6-F9	107.2